## Proton affinities of C#Cc1cscc1C(C)=O (computed, gas phase, 298.15 K, ±0.5 kcal/mol)

ion formed: atom; proton affinity (kcal/mol)
- C#Cc1cscc1C(C)=[OH+]: O; 211.7